Conformers of O=S(=O)(Nc1ncnc2sccc12)c1cc[nH]c1 (calculated, isolated molecules, atoms numbered as in the SMILES, hydrogens last, machine-learned potential, ±0.1 kcal/mol)

conformer: shape | ΔE (kcal/mol)
1: O1-S2-N4-C5 -76°; S2-N4-C5-N6 -126°; O1-S2-C14-C15 -170° | 0.00
2: O1-S2-N4-C5 153°; S2-N4-C5-N6 -126°; O1-S2-C14-C15 -37° | 0.01
3: O1-S2-N4-C5 156°; S2-N4-C5-N6 -121°; O1-S2-C14-C15 -32° | 0.05
4: O1-S2-N4-C5 156°; S2-N4-C5-N6 -122°; O1-S2-C14-C15 164° | 0.34
5: O1-S2-N4-C5 -50°; S2-N4-C5-N6 -6°; O1-S2-C14-C15 29° | 2.04